Computed heats of reaction (isolated molecules, 298.15 K, ±3 kJ/mol)

reaction: type | heat of reaction (kJ/mol) | ΔG (kJ/mol) | log10 K
ethane, CC + CN(C)CS(=O)(=O)NCNC=O -> CC(=O)NCNS(=O)(=O)CN(C)C + methane, C: reverse of the exchange of groups with methane | -43 | -41 | 7.2
CC(=O)NCS(=O)(=O)NC(Cl)NC(C)=O + hydrogen chloride, Cl -> CC(=O)NCNS(=O)(=O)CNC(C)=O + chlorine, ClCl: reverse of the chlorination of a saturated carbon | 117 | 115 | -20.2
acetic acid, CC(=O)O + NCNS(=O)(=O)C[N+](=O)[O-] -> CC(=O)NCNS(=O)(=O)C[N+](=O)[O-] + water, O: reverse of the hydrolysis of the C(=O)-N bond | -21 | -15 | 2.6
CC(=O)NCS(=O)(=O)NCCl + hydrogen bromide, Br -> CC(=O)NCS(=O)(=O)NCBr + hydrogen chloride, Cl: reverse of the exchange of bromine for chlorine | -9 | -8 | 1.5
CC(=O)NCS(=O)(=O)NC(Cl)C1CC1 + hydrogen chloride, Cl -> CC(=O)NCS(=O)(=O)NCC1CC1 + chlorine, ClCl: reverse of the chlorination of a saturated carbon | 119 | 118 | -20.8
O=CCNS(=O)(=O)CNC(=O)CCl + hydrogen chloride, Cl -> CC(=O)NCS(=O)(=O)NCC=O + chlorine, ClCl: reverse of the chlorination of a saturated carbon | 96 | 92 | -16.1
CC(=O)NCS(=O)(=O)NCCc1cccc(Cl)c1 + hydrogen chloride, Cl -> CC(=O)NCS(=O)(=O)NCCc1ccccc1 + chlorine, ClCl: reverse of the chlorination of the aromatic ring | 113 | 108 | -18.8